Electron affinities of radicals, calculated (isolated molecules, 298.15 K, ±0.6 kcal/mol)

radical	anion	electron affinity (kcal/mol)
CN(CC1CCC1)C(=O)[CH]c1cccs1	CN(CC1CCC1)C(=O)[CH-]c1cccs1	40.8